Calculated acidities of CCc1coc(C=Cn2cncn2)c1NC(=O)c1cnccn1 (gas phase, 298.15 K, ±0.8 kcal/mol)

ion formed: atom; deprotonation enthalpy (kcal/mol)
CCc1coc(C=Cn2cncn2)c1[N-]C(=O)c1cnccn1: N; 335.2